# Proton affinities of C=CC(OC(=O)CC(C)(C)C)Oc1ccccc1, computed (isolated molecules, 298.15 K, from a machine-learned potential, ±0.7 kcal/mol)

ion formed	atom	proton affinity (kcal/mol)
C=CC(OC(=[OH+])CC(C)(C)C)Oc1ccccc1	O	207.4
C=CC(OC(=O)CC(C)(C)C)[OH+]c1ccccc1	O	201.0